**Effects of one substituent (calculated, isolated molecules, 298.15 K, machine-learned potential, ±0.5 kcal/mol)**

Bond dissociation enthalpy:

substituent: molecule | product | bond dissociation enthalpy (kcal/mol)
- methylthio: CSCCCC(=O)N=[N+]=[N-] | CSC[CH]CC(=O)N=[N+]=[N-] + [H] | 98.5
- methylsulfonyl: CS(=O)(=O)CCCC(=O)N=[N+]=[N-] | CS(=O)(=O)C[CH]CC(=O)N=[N+]=[N-] + [H] | 99.0
- dimethylamino: CN(C)CCCC(=O)N=[N+]=[N-] | CN(C)C[CH]CC(=O)N=[N+]=[N-] + [H] | 99.1
- H: CCCC(=O)N=[N+]=[N-] | C[CH]CC(=O)N=[N+]=[N-] + [H] | 99.3
- isopropyl: CC(C)CCCC(=O)N=[N+]=[N-] | CC(C)C[CH]CC(=O)N=[N+]=[N-] + [H] | 99.6
- chloro: [N-]=[N+]=NC(=O)CCCCl | [N-]=[N+]=NC(=O)C[CH]CCl + [H] | 99.9
- nitro: [N-]=[N+]=NC(=O)CCC[N+](=O)[O-] | [N-]=[N+]=NC(=O)C[CH]C[N+](=O)[O-] + [H] | 100.6

substituent: molecule | product | bond dissociation enthalpy (kcal/mol)
- 2-furyl: C(#Cc1ccncc1)Cc1ccco1 | [C]#Cc1ccncc1 + [CH2]c1ccco1 | 107.7
- methylthio: CSCC#Cc1ccncc1 | [CH2]SC + [C]#Cc1ccncc1 | 116.3
- carboxy: O=C(O)CC#Cc1ccncc1 | [CH2]C(=O)O + [C]#Cc1ccncc1 | 118.6
- nitro: O=[N+]([O-])CC#Cc1ccncc1 | [CH2][N+](=O)[O-] + [C]#Cc1ccncc1 | 119.6
- cyclopropyl: C(#Cc1ccncc1)CC1CC1 | [C]#Cc1ccncc1 + [CH2]C1CC1 | 122.3
- H: CC#Cc1ccncc1 | [CH3] + [C]#Cc1ccncc1 | 126.0

Hydrolysis of the C(=O)-N bond with O:

substituent: molecule | product | reaction enthalpy (kcal/mol)
- H: CC(=O)N(C)CC1CCC1 | CC(=O)O + CNCC1CCC1 | 5.5
- chloromethyl: CN(CC1CCC1)C(=O)CCCl | CNCC1CCC1 + O=C(O)CCCl | 6.9
- propynyl: CC#CCC(=O)N(C)CC1CCC1 | CC#CCC(=O)O + CNCC1CCC1 | 7.6
- 4-methoxyphenyl: COc1ccc(CC(=O)N(C)CC2CCC2)cc1 | CNCC1CCC1 + COc1ccc(CC(=O)O)cc1 | 7.7
- 2-thienyl: CN(CC1CCC1)C(=O)Cc1cccs1 | CNCC1CCC1 + O=C(O)Cc1cccs1 | 8.5
- nitro: CN(CC1CCC1)C(=O)C[N+](=O)[O-] | CNCC1CCC1 + O=C(O)C[N+](=O)[O-] | 9.3
- methylsulfonyl: CN(CC1CCC1)C(=O)CS(C)(=O)=O | CNCC1CCC1 + CS(=O)(=O)CC(=O)O | 10.8